Reaction energies, computed (isolated molecules, 298.15 K, from a machine-learned potential, ±3 kJ/mol):

reaction: type, reaction enthalpy (kJ/mol), Gibbs energy of reaction (kJ/mol)
- CCCOC(=O)CC(N)=O ⇌ C=CCOC(=O)CC(N)=O + hydrogen ([H][H]): reverse of the hydrogenation of the C=C bond, 134, 98
- ClCCC1CCCC(Br)N1 ⇌ C=CC1CCCC(Br)N1 + hydrogen chloride (Cl): reverse of the addition of hydrogen chloride to the C=C bond, 39, -7
- O=C(S)C(=O)OCO + hydrogen ([H][H]) ⇌ O=C(OCO)C(O)S: reverse of the loss of hydrogen from the alcohol, -66, -31
- CC#Cc1cc(Cl)c([Si](C)(C)C)[nH]1 + hydrogen chloride (Cl) ⇌ CC#Cc1ccc([Si](C)(C)C)[nH]1 + chlorine (ClCl): reverse of the chlorination of the aromatic ring, 122, 118
- NC1(Cl)CCNC(=O)C1 + hydrogen chloride (Cl) ⇌ NC1CCNC(=O)C1 + chlorine (ClCl): reverse of the chlorination of a saturated carbon, 153, 150
- C=CC(OC=O)OC(=O)C[SiH3] + ethane (CC) ⇌ C=CC(OC(C)=O)OC(=O)C[SiH3] + methane (C): reverse of the exchange of groups with methane, -44, -43
- COCC(O)CO ⇌ C=C(O)COC + water (O): reverse of the addition of water to the C=C bond, 26, -20
- CN=C(C)CCC(=N)Oc1ccccc1 + water (O) ⇌ CC(=O)CCC(=N)Oc1ccccc1 + methylamine (CN): reverse of the imine formation with methylamine, -4, -8